Computed enthalpies of isomers (gas phase, 298.15 K)

C8H13ClF2N2O3S (±0.012 eV)

isomer                                                     enthalpy above the lowest of these (eV)
N[C@@]12C[C@@H](S(N)(=O)=O)[C@@H](C(F)F)C[C@H]1O[C@H]2Cl   0.774
N[C@@]12C[C@@H](S(N)(=O)=O)[C@H](C(F)F)C[C@@H]1O[C@@H]2Cl  0.105
N[C@@]12C[C@@H](S(N)(=O)=O)[C@H](C(F)F)C[C@H]1O[C@@H]2Cl   0.763
N[C@@]12C[C@@H](S(N)(=O)=O)[C@H](C(F)F)C[C@@H]1O[C@H]2Cl   0.000

C5H10N6O3S (±0.011 eV)

isomer                                   enthalpy above the lowest of these (eV)
N[C@@H]1CNc2nn[nH]c2[C@@]1(O)S(N)(=O)=O  0.000
N[C@@H]1CNc2nn[nH]c2[C@]1(O)S(N)(=O)=O   0.052

C15H23BF3NO4 (±0.015 eV)

isomer                                                            enthalpy above the lowest of these (eV)
CC(=O)[C@@H]1C[C@@H]2CCCCC[C@@]2(B(O)O)[C@@H]2NCO[C@@]12C(F)(F)F  0.272
CC(=O)[C@@H]1C[C@@H]2CCCCC[C@]2(B(O)O)[C@H]2NCO[C@]21C(F)(F)F     0.148
CC(=O)[C@@H]1C[C@@H]2CCCCC[C@@]2(B(O)O)[C@@H]2NCO[C@]12C(F)(F)F   0.109
CC(=O)[C@@H]1C[C@H]2CCCCC[C@@]2(B(O)O)[C@@H]2NCO[C@]12C(F)(F)F    0.000

C15H16N2O3S (±0.04 eV)

isomer                                                   enthalpy above the lowest of these (eV)
C/C(=N/O)c1c(C(=O)[C@@H]2CCCSC2)ccc2cnoc12               3.058
COC(=O)c1cccc(COC[C@@H]2CCc3nsnc32)c1                    0.785
CCc1ccc(C(C)=O)c(NCOC(=O)c2ccsn2)c1                      0.151
CS[C@@H]1CC[C@H](C(=O)Oc2ccnc3cc(O)ncc23)C1              0.000
O=S(=O)(c1ccc(/C=N/O)c2ccccc12)[C@@H]1CCNC1              2.421
CS(=O)(=O)c1cc(CC(=O)c2ccccc2)ccc1NN                     1.545
O[C@@H](c1nccc2sccc12)[C@]12N[C@@H]3CCO[C@@H]3[C@H]1CO2  1.477

C13H18N2O2S2 (±0.04 eV)

isomer                                             enthalpy above the lowest of these (eV)
O=C(O[C@@H]1CNC[C@H]2CCSCC[C@@H]21)c1nccs1         0.190
O=C(Nc1ccsc1)N[C@@H]1CCOC[C@H]2SCC[C@@H]12         0.000
NS(=O)(=O)c1ccccc1/C=N/[C@@H]1CCCCSC1              0.739
NC(=O)[C@@H]1C[C@@H](CSc2cnoc2)[C@@H]2SCCC[C@H]21  0.849
O=S(=O)(c1ccncn1)[C@@H]1CCCC[C@@H]2CCS[C@H]21      0.642

C16H28N4O2S2 (±0.015 eV)

isomer                                              enthalpy above the lowest of these (eV)
CS[C@@H]1C[C@@H](CCO/C=N\O)NCC[C@@H]1NCc1cn(C)cc1S  0.042
CS[C@@H]1C[C@@H](CCO/C=N\O)NCC[C@H]1NCc1cn(C)cc1S   0.087
CS[C@@H]1C[C@@H](CCO/C=N/O)NCC[C@@H]1NCc1cn(C)cc1S  0.005
CS[C@@H]1C[C@H](CCO/C=N/O)NCC[C@@H]1NCc1cn(C)cc1S   0.000